Computed electron affinities of radicals (gas phase, 298.15 K, machine-learned potential, ±0.5 kcal/mol)

radical                    anion                       electron affinity (kcal/mol)
CNC(=O)[C](N)CF            CNC(=O)[C-](N)CF            30.5
[CH2]C(=O)NCC=NCCc1ccccc1  [CH2-]C(=O)NCC=NCCc1ccccc1  36.8
CNC(=O)C([NH])CF           CNC(=O)C([NH-])CF           39.5
[CH2]C(=O)Nc1ccc(C#N)nn1   [CH2-]C(=O)Nc1ccc(C#N)nn1   62.4
C[N]C(=O)C(N)CF            C[N-]C(=O)C(N)CF            68.5
CC(=O)[N]CC=NCCc1ccccc1    CC(=O)[N-]CC=NCCc1ccccc1    68.9
CC(=O)[N]c1ccc(C#N)nn1     CC(=O)[N-]c1ccc(C#N)nn1     88.2